# Calculated isomers (gas phase, 298.15 K)

## C8H4FN7O4 (±0.013 eV)

isomer: enthalpy above the lowest of these (eV)
O=[N+]([O-])c1nocc1/N=C\c1nnc(/C=N\O)nc1F: 0.207
O=[N+]([O-])c1nocc1/N=C/c1nnc(/C=N\O)nc1F: 0.114
O=[N+]([O-])c1nocc1/N=C\c1nnc(/C=N/O)nc1F: 0.075
O=[N+]([O-])c1nocc1/N=C/c1nnc(/C=N/O)nc1F: 0.000

## C13H12F3NO (±0.012 eV)

Nc1ccc(/C=C/C=C\C=C\OC(F)(F)F)cc1: 0.077
Nc1ccc(/C=C/C=C\C=C/OC(F)(F)F)cc1: 0.061
Nc1ccc(/C=C/C=C/C=C/OC(F)(F)F)cc1: 0.023
Nc1ccc(/C=C/C=C/C=C\OC(F)(F)F)cc1: 0.000

## C8H9BO (±0.02 eV)

C#CCBCc1ccco1: 0.358
C#CCCBc1ccco1: 0.194
CC#CCBc1ccco1: 0.000

## C9H12N4OS2 (±0.011 eV)

ONCS[C@@H]1CSC[C@@H]1C#Cc1ncn[nH]1: 0.135
ONCS[C@@H]1CSC[C@H]1C#Cc1ncn[nH]1: 0.000

## C9H11ClN2O2 (±0.03 eV)

NCC[C@@H](Cl)c1ccc([N+](=O)[O-])cc1: 3.166
CCc1nccc(CCl)c1O/C=N\O: 2.614
NCN[C@@H](C(=O)O)c1ccc(Cl)cc1: 0.296
O=C(NCCO)Nc1ccc(Cl)cc1: 0.081
N[C@@H](O)C(=O)NCc1ccc(Cl)cc1: 0.000

## C10H14F2O2 (±0.03 eV)

C=C[C@@H](OC/C=C/CC(C)=O)C(F)F: 0.027
C=C[C@@H](CC(C)=O)OC/C=C/C(F)F: 0.000

## C6H11NO (±0.016 eV)

C=CC[C@@H]1N[C@@H]1OC: 0.389
C=C[C@@H]1O[C@H]1N(C)C: 0.366
OC[C@@H]1N[C@@H]1C1CC1: 0.317
NC[C@@H]1O[C@H]1C1CC1: 0.273
C=C(C)[C@@H]1N[C@H]1OC: 0.260
C=CC/C(CC)=N/O: 0.236
O[C@@H]1N[C@H]1C1CCC1: 0.129
C=C[C@@H]1N[C@H]1CCO: 0.000

## C9H10O2S (±0.02 eV)

C=Cc1ccccc1S(C)(=O)=O: 1.214
COC(=O)c1ccccc1SC: 0.287
CSc1cccc(OC(C)=O)c1: 0.164
CSc1ccccc1OC(C)=O: 0.134
CC(=O)Oc1cc(C)cc(S)c1: 0.000